Conformers (computed, gas phase, atoms numbered as in the SMILES, hydrogens last, ±0.004 eV):

**C=C(CO/C=C/C=O)[Si](C)(C)C**

conformer,shape,relative energy (eV)
1,C1-C2-C3-O4 -133°; C2-C3-O4-C5 -177°; C3-O4-C5-C6 0°; C5-C6-C7-O8 -180°; C1-C2-Si9-C10 -137°,0.000
2,C1-C2-C3-O4 -11°; C2-C3-O4-C5 -79°; C3-O4-C5-C6 3°; C5-C6-C7-O8 -180°; C1-C2-Si9-C10 -128°,0.020
3,C1-C2-C3-O4 -9°; C2-C3-O4-C5 -79°; C3-O4-C5-C6 4°; C5-C6-C7-O8 -180°; C1-C2-Si9-C10 -127°,0.021
4,C1-C2-C3-O4 -117°; C2-C3-O4-C5 -176°; C3-O4-C5-C6 -1°; C5-C6-C7-O8 -179°; C1-C2-Si9-C10 -69°,0.066
5,C1-C2-C3-O4 0°; C2-C3-O4-C5 -180°; C3-O4-C5-C6 0°; C5-C6-C7-O8 -180°; C1-C2-Si9-C10 -60°,0.071

**C=C(CO/C=C\C=O)[Si](C)(C)C**

conformer,shape,relative energy (eV)
1,C1-C2-C3-O4 -129°; C2-C3-O4-C5 72°; C3-O4-C5-C6 -176°; C5-C6-C7-O8 180°; C1-C2-Si9-C10 -16°,0.000
2,C1-C2-C3-O4 -6°; C2-C3-O4-C5 -79°; C3-O4-C5-C6 174°; C5-C6-C7-O8 180°; C1-C2-Si9-C10 -127°,0.037
3,C1-C2-C3-O4 -133°; C2-C3-O4-C5 -167°; C3-O4-C5-C6 -171°; C5-C6-C7-O8 -179°; C1-C2-Si9-C10 -17°,0.039

**C#C[C@H]1CC[C@H]2CCCC[C@]2(NN)N1**

conformer,shape,relative energy (eV)
1,C10-C11-N12-N13 -67°; C11-N12-N13-H31 78°; C2 on C3 axial; C7 on C6 equatorial; C10 on C11 equatorial; N12 on C11 axial; C5 on C6 equatorial; N12 on C11 axial; N14 on C11 equatorial,0.000
2,C10-C11-N12-N13 -59°; C11-N12-N13-H31 31°; C2 on C3 axial; C7 on C6 equatorial; C10 on C11 equatorial; N12 on C11 axial; C5 on C6 equatorial; N12 on C11 axial; N14 on C11 equatorial,0.137
3,C10-C11-N12-N13 -60°; C11-N12-N13-H31 -152°,0.237
4,C10-C11-N12-N13 147°; C11-N12-N13-H31 92°; C2 on C3 axial; C7 on C6 equatorial; C10 on C11 equatorial; N12 on C11 axial; C5 on C6 equatorial; N12 on C11 axial; N14 on C11 equatorial,0.294

**C#C[C@H]1CC[C@@H]2CCCC[C@@]2(NN)N1**

conformer,shape,relative energy (eV)
1,C10-C11-N12-N13 57°; C11-N12-N13-H31 -90°; C2 on C3 equatorial; C7 on C6 equatorial; C10 on C11 equatorial; N12 on C11 axial; C5 on C6 equatorial; N12 on C11 axial; N14 on C11 equatorial,0.000
2,C10-C11-N12-N13 73°; C11-N12-N13-H31 -84°; C2 on C3 equatorial; C7 on C6 equatorial; C10 on C11 equatorial; N12 on C11 axial; C5 on C6 equatorial; N12 on C11 axial; N14 on C11 equatorial,0.027
3,C10-C11-N12-N13 73°; C11-N12-N13-H31 -95°; hydrogen bond N13-H···N14 2.22 Å,0.220
4,C10-C11-N12-N13 -62°; C11-N12-N13-H31 91°; C2 on C3 equatorial; C7 on C6 equatorial; C10 on C11 equatorial; N12 on C11 axial; C5 on C6 equatorial; N12 on C11 axial; N14 on C11 equatorial,0.292

**C[C@H]1CC[C@]2(CCO)CCOC[C@]2(O)C1**

conformer,shape,relative energy (eV)
1,C4-C5-C6-C7 178°; C5-C6-C7-O8 -84°; C6-C7-O8-H28 70°; C12-C13-O14-H35 38°; C1 on C2 equatorial; C6 on C5 axial; C9 on C5 equatorial; C12 on C13 axial; O14 on C13 equatorial; C4 on C5 axial; C6 on C5 equatorial; O14 on C13 axial; C15 on C13 equatorial; hydrogen bond O8-H···O14 1.84 Å; hydrogen bond O14-H···O11 2.17 Å,0.000
2,C4-C5-C6-C7 -56°; C5-C6-C7-O8 -173°; C6-C7-O8-H28 -55°; C12-C13-O14-H35 38°; C1 on C2 equatorial; C6 on C5 axial; C9 on C5 equatorial; C12 on C13 axial; O14 on C13 equatorial; C4 on C5 axial; C6 on C5 equatorial; O14 on C13 axial; C15 on C13 equatorial; hydrogen bond O14-H···O11 2.25 Å,0.107
3,C4-C5-C6-C7 -165°; C5-C6-C7-O8 176°; C6-C7-O8-H28 69°; C12-C13-O14-H35 38°; C1 on C2 equatorial; C6 on C5 axial; C9 on C5 equatorial; C12 on C13 axial; O14 on C13 equatorial; C4 on C5 axial; C6 on C5 equatorial; O14 on C13 axial; C15 on C13 equatorial; hydrogen bond O14-H···O11 2.25 Å,0.167
4,C4-C5-C6-C7 -156°; C5-C6-C7-O8 82°; C6-C7-O8-H28 179°; C12-C13-O14-H35 38°; C1 on C2 equatorial; C6 on C5 axial; C9 on C5 equatorial; C12 on C13 axial; O14 on C13 equatorial; C4 on C5 axial; C6 on C5 equatorial; O14 on C13 axial; C15 on C13 equatorial; hydrogen bond O14-H···O11 2.27 Å,0.167
5,C4-C5-C6-C7 -156°; C5-C6-C7-O8 77°; C6-C7-O8-H28 65°; C12-C13-O14-H35 39°; C1 on C2 equatorial; C6 on C5 axial; C9 on C5 equatorial; C12 on C13 axial; O14 on C13 equatorial; C4 on C5 axial; C6 on C5 equatorial; O14 on C13 axial; C15 on C13 equatorial; hydrogen bond O14-H···O11 2.27 Å,0.178

**C[C@H]1CC[C@]2(CCO)CCOC[C@@]2(O)C1**

conformer,shape,relative energy (eV)
1,C4-C5-C6-C7 -48°; C5-C6-C7-O8 -171°; C6-C7-O8-H28 -176°; C12-C13-O14-H35 -32°; C1 on C2 equatorial; C6 on C5 axial; C9 on C5 equatorial; C12 on C13 equatorial; O14 on C13 axial; C4 on C5 equatorial; C6 on C5 axial; O14 on C13 axial; C15 on C13 equatorial; hydrogen bond O14-H···O11 2.12 Å,0.000
2,C4-C5-C6-C7 -68°; C5-C6-C7-O8 -82°; C6-C7-O8-H28 -71°; C12-C13-O14-H35 -34°; C1 on C2 equatorial; C6 on C5 axial; C9 on C5 equatorial; C12 on C13 equatorial; O14 on C13 axial; C4 on C5 equatorial; C6 on C5 axial; O14 on C13 axial; C15 on C13 equatorial; hydrogen bond O14-H···O11 2.14 Å,0.037
3,C4-C5-C6-C7 -53°; C5-C6-C7-O8 90°; C6-C7-O8-H28 -70°; C12-C13-O14-H35 -32°; C1 on C2 equatorial; C6 on C5 axial; C9 on C5 equatorial; C12 on C13 equatorial; O14 on C13 axial; C4 on C5 equatorial; C6 on C5 axial; O14 on C13 axial; C15 on C13 equatorial; hydrogen bond O14-H···O11 2.12 Å,0.059
4,C4-C5-C6-C7 81°; C5-C6-C7-O8 82°; C6-C7-O8-H28 175°; C12-C13-O14-H35 -30°; C1 on C2 equatorial; C6 on C5 axial; C9 on C5 equatorial; C12 on C13 equatorial; O14 on C13 axial; C4 on C5 equatorial; C6 on C5 axial; O14 on C13 axial; C15 on C13 equatorial; hydrogen bond O14-H···O11 2.06 Å,0.201
5,C4-C5-C6-C7 -155°; C5-C6-C7-O8 179°; C6-C7-O8-H28 -57°; C12-C13-O14-H35 -32°; C1 on C2 equatorial; C6 on C5 axial; C9 on C5 equatorial; C12 on C13 equatorial; O14 on C13 axial; C4 on C5 equatorial; C6 on C5 axial; O14 on C13 axial; C15 on C13 equatorial; hydrogen bond O14-H···O11 2.08 Å,0.203